Reaction energies (calculated, isolated molecules, 298.15 K, ±0.8 kcal/mol)

reaction	ΔH (kcal/mol)	ΔG (kcal/mol)	log10 K
Cc1ccc(CC(=N)OCCF)cc1 + O[N+](=O)[O-] (nitric acid) = Cc1ccc(CC(=N)OCCF)c([N+](=O)[O-])c1 + O (water)	-27.6	-25.7	18.8
Cc1ccc(CC(=N)OCCF)cc1 + C (methane) = CCF + COC(=N)Cc1ccc(C)cc1	3.7	1.2	-0.9
COCC(=O)c1cccc(C(N)=O)c1 + ClCl (chlorine) = COC(Cl)C(=O)c1cccc(C(N)=O)c1 + Cl (hydrogen chloride)	-31.7	-30.9	22.6
COCC(=O)c1cccc(C(N)=O)c1 + C (methane) = COCC=O + Cc1cccc(C(N)=O)c1	9.9	6.1	-4.5